**Computed deprotonation enthalpies (isolated molecules, 298.15 K, ±0.5 kcal/mol)**

ON=CC(F)F:

ion formed	atom	deprotonation enthalpy (kcal/mol)
[O-]N=CC(F)F	O	347.7

CN(C)C(=O)CC(=O)O:

ion formed	atom	deprotonation enthalpy (kcal/mol)
CN(C)C(=O)CC(=O)[O-]	O	338.6
CN(C)C(=O)[CH-]C(=O)O	C	340.8

[N-]=[N+]=CC(=O)CF:

ion formed	atom	deprotonation enthalpy (kcal/mol)
[N-]=[N+]=CC(=O)[CH-]F	C	359.3

NS(=O)(=O)c1cnsc1:

ion formed	atom	deprotonation enthalpy (kcal/mol)
[NH-]S(=O)(=O)c1cnsc1	N	335.4

C=COCB(O)O:

ion formed	atom	deprotonation enthalpy (kcal/mol)
C=COCB([O-])O	O	357.5

C=CCC(=NO)S(C)=O:

ion formed	atom	deprotonation enthalpy (kcal/mol)
C=CCC(=N[O-])S(C)=O	O	342.5
C=CCC(=NO)S([CH2-])=O	C	358.9